Computed geometry (isolated molecules, Å, at the energy minimum)

46
C15H22N4O3SSi
H 2.133 -4.352 0.598
C -0.459 2.071 -0.826
H 1.824 2.858 2.062
H 3.105 -1.649 -2.561
O -1.538 1.791 -1.326
S 0.422 -1.066 1.584
H -0.532 2.456 2.174
N -6.112 1.099 -1.556
H 4.943 -1.081 0.352
C 3.910 -0.755 0.485
H 4.155 -2.931 -1.964
H 1.042 3.411 -0.573
C 1.514 1.835 1.851
O 1.565 1.629 0.431
N 0.098 3.295 -0.895
H 0.293 -2.200 -0.498
C -0.380 0.534 1.216
H -0.133 -0.314 -1.634
H 3.775 0.189 -0.042
H 3.821 -3.992 0.965
H -2.317 1.477 1.128
H 3.750 -0.569 1.548
C 2.813 -3.575 0.952
H 1.570 0.142 -1.559
C -5.631 1.494 -0.382
C 0.080 1.556 2.260
N -4.486 1.089 0.167
C 0.956 -1.419 -0.124
C 0.360 1.030 -0.048
C -2.501 -0.322 0.011
Si 2.730 -2.060 -0.135
C -3.813 0.196 -0.556
C -1.905 0.471 1.154
H 2.208 1.141 2.323
C -5.346 0.200 -2.179
H 2.454 -3.265 -2.287
H -2.264 0.012 2.080
H -6.218 2.210 0.177
N -4.201 -0.300 -1.729
H 2.538 -3.333 1.980
C 3.147 -2.517 -1.900
H -5.695 -0.158 -3.139
C 0.702 -0.144 -0.959
H -0.001 1.177 3.277
H -0.342 3.986 -1.475
O -2.033 -1.344 -0.425

Structure: C[Si](C)(C)[C@@H]1C[C@]2(C(N)=O)OCC[C@]2(CC(=O)c2ncncn2)S1